Stick-man of single atoms of C, C20, computed

Start (Å):
C 1.47 -0.02 0.06
C 0.82 1.35 0.03
C -0.77 1.12 -0.05
C -1.53 -0.08 0.02
C -0.71 -1.28 0.02
C 0.80 -1.29 -0.03
C 0.01 -2.95 0.03
C 0.19 -4.51 0.00
C 0.05 -6.04 0.12
C -3.41 -2.55 0.04
C -1.93 -2.75 -0.03
C 0.87 -2.42 0.07
C 2.17 -1.61 0.03
C 3.46 -0.81 0.04
C -2.47 -10.13 -0.02
C -1.76 -8.74 0.04
C -0.92 -7.71 0.12
C 1.09 -7.71 -0.05
C 1.75 -8.91 -0.10
C 2.49 -10.01 0.03

Relaxed: C20
Energy released: 3312 kJ/mol, ±2%